## Conformers of COC(=O)COC(=N)CCCO (computed, gas phase, atoms numbered as in the SMILES, hydrogens last, ±0.4 kJ/mol)

{"conformer": "1", "shape": "C1-O2-C3-O4 1°; O2-C3-C5-O6 -167°; C3-C5-O6-C7 -153°; C5-O6-C7-N8 -7°; O6-C7-C9-C10 -89°; hydrogen bond O12-H···O4 2.13 Å", "relative_energy_kj_per_mol": 0.00}
{"conformer": "2", "shape": "C1-O2-C3-O4 -3°; O2-C3-C5-O6 158°; C3-C5-O6-C7 140°; C5-O6-C7-N8 6°; O6-C7-C9-C10 91°; hydrogen bond O12-H···O4 1.92 Å", "relative_energy_kj_per_mol": 2.79}
{"conformer": "3", "shape": "C1-O2-C3-O4 3°; O2-C3-C5-O6 11°; C3-C5-O6-C7 72°; C5-O6-C7-N8 9°; O6-C7-C9-C10 72°", "relative_energy_kj_per_mol": 6.40}
{"conformer": "4", "shape": "C1-O2-C3-O4 0°; O2-C3-C5-O6 30°; C3-C5-O6-C7 -145°; C5-O6-C7-N8 -7°; O6-C7-C9-C10 -43°", "relative_energy_kj_per_mol": 7.97}
{"conformer": "5", "shape": "C1-O2-C3-O4 1°; O2-C3-C5-O6 -179°; C3-C5-O6-C7 178°; C5-O6-C7-N8 0°; O6-C7-C9-C10 66°", "relative_energy_kj_per_mol": 9.15}